## Isomers, computed (gas phase, 298.15 K)

### C15H13ClO (±0.7 kcal/mol)

| isomer | relative enthalpy (kcal/mol) |
| --- | --- |
| Clc1ccc([C@@H]2O[C@@H]2Cc2ccccc2)cc1 | 27.4 |
| CC(=O)c1cccc(Cc2ccc(Cl)cc2)c1 | 0.0 |

### C5H3Br (±0.3 kcal/mol)

| isomer | relative enthalpy (kcal/mol) |
| --- | --- |
| C#CC1=C[C@@H]1Br | 12.4 |
| C#CC=C=CBr | 0.0 |

### C15H22N5OPS2 (±1 kcal/mol)

| isomer | relative enthalpy (kcal/mol) |
| --- | --- |
| CSc1c(SCNN)c([C@@H](C)/C=N\O)c2ncncc2c1P(C)C | 35.4 |
| CC(=O)n1cc(/N=C/N2C[C@@H]3[C@H]4CCS[C@@H]4N[C@@H]3S2)c(P(C)C)n1 | 0.0 |

### C7H15O2P (±0.2 kcal/mol)

| isomer | relative enthalpy (kcal/mol) |
| --- | --- |
| COCCO/C=C\P(C)C | 2.4 |
| COCCO/C=C/P(C)C | 0.0 |

### C11H13NO3 (±0.7 kcal/mol)

| isomer | relative enthalpy (kcal/mol) |
| --- | --- |
| C=CN[C@@H](C(=O)O)c1ccc(OC)cc1 | 22.9 |
| O=CC[C@@H](CCC(=O)O)c1ccncc1 | 4.4 |
| COc1ccc(CC(=O)NC(C)=O)cc1 | 0.0 |

### C7H13NOS (±0.5 kcal/mol)

| isomer | relative enthalpy (kcal/mol) |
| --- | --- |
| C=CCC/N=C(\CS)OC | 31.5 |
| C=C(C)C/C(=N\CS)OC | 27.0 |
| CS[C@@H]1CC[C@H](CN)C1=O | 2.8 |
| CC(=O)[C@@H]1C[C@@H](CN)CS1 | 0.3 |
| NC[C@@H]1CCC(=O)[C@H](S)C1 | 0.0 |

### C6H13N3O (±0.2 kcal/mol)

| isomer | relative enthalpy (kcal/mol) |
| --- | --- |
| ON[C@@H]1CN[C@@H]2NCC[C@H]21 | 14.4 |
| ON[C@@H]1CN[C@H]2NCC[C@@H]21 | 14.3 |
| ON[C@@H]1CN[C@@H]2NCC[C@@H]21 | 1.6 |
| ON[C@@H]1CN[C@H]2NCC[C@H]21 | 0.0 |

### C10H19F (±0.2 kcal/mol)

| isomer | relative enthalpy (kcal/mol) |
| --- | --- |
| CC(C)[C@@H]1CCC[C@H](F)CC1 | 0.1 |
| CC(C)[C@@H]1CCC[C@@H](F)CC1 | 0.0 |